A distorted molecule: calculated positions (bohr) and forces (hartree/bohr, ±0.00018); atoms in the order of the SMILES, hydrogens last

# C=C(F)/C=C\c1ccco1

Energy above the relaxed shape: 0.1754 hartree

atom x y z Fx Fy Fz
C1 3.131 -3.852 4.607 0.1274 0.0424 -0.2476
C2 1.902 -2.465 2.533 0.0214 -0.0807 0.2128
F3 3.070 -2.296 0.559 0.0422 0.0244 -0.1118
C4 -0.382 -1.344 3.293 0.0061 0.0455 -0.1507
C5 -1.910 -0.190 1.529 -0.0053 0.0882 -0.0296
C6 -1.372 1.359 -0.990 0.0654 -0.0624 0.0178
C7 0.715 1.557 -2.687 -0.0324 -0.0142 0.0205
C8 -0.306 2.790 -4.831 0.1229 -0.0092 -0.0447
C9 -2.638 3.105 -4.395 -0.1652 0.1116 -0.0513
O10 -3.358 2.363 -2.195 -0.0323 -0.0221 0.0692
H11 2.266 -4.189 6.063 -0.0877 -0.0357 0.1601
H12 5.288 -4.785 4.058 -0.0706 0.0278 0.0229
H13 -1.346 -2.082 4.662 -0.0414 -0.0369 0.0922
H14 -3.597 0.864 2.171 -0.0011 -0.0249 0.0057
H15 2.509 0.615 -2.774 0.0022 0.0034 0.0141
H16 0.850 3.304 -6.488 -0.0154 -0.0022 0.0119
H17 -4.418 4.640 -5.150 0.0639 -0.0550 0.0085